Computed heats of reaction (gas phase, 298.15 K, machine-learned potential, ±0.04 eV)

{"reaction": "Sc1cc2cccc(-c3ccccc3)c2[nH]1 + nitric acid (O[N+](=O)[O-]) -> O=[N+]([O-])c1cccc(-c2cccc3cc(S)[nH]c23)c1 + water (O)", "reaction_enthalpy_ev": -1.310, "gibbs_energy_of_reaction_ev": -1.238}
{"reaction": "Sc1cc2cccc(-c3ccccc3)c2[nH]1 + nitric acid (O[N+](=O)[O-]) -> O=[N+]([O-])c1cc(-c2ccccc2)c2[nH]c(S)cc2c1 + water (O)", "reaction_enthalpy_ev": -1.388, "gibbs_energy_of_reaction_ev": -1.326}
{"reaction": "CCC1CCC(=O)C(C2CC2)C1 + methane (C) -> ethane (CC) + CC1CCC(=O)C(C2CC2)C1", "reaction_enthalpy_ev": 0.093, "gibbs_energy_of_reaction_ev": 0.061}
{"reaction": "CCC1CCC(=O)C(C2CC2)C1 + chlorine (ClCl) -> CC(Cl)C1CCC(=O)C(C2CC2)C1 + hydrogen chloride (Cl)", "reaction_enthalpy_ev": -1.351, "gibbs_energy_of_reaction_ev": -1.308}
{"reaction": "CC(=O)Oc1cc(S(C)(=O)=O)cc(C(C)(C)C)n1 + methane (C) -> CC(=O)Oc1cc(S(C)(=O)=O)cc(C)n1 + isobutane (CC(C)C)", "reaction_enthalpy_ev": 0.195, "gibbs_energy_of_reaction_ev": 0.070}
{"reaction": "CC(=O)Oc1cc(S(C)(=O)=O)cc(C(C)(C)C)n1 + chlorine (ClCl) -> CC(=O)Oc1nc(C(C)(C)C)cc(S(C)(=O)=O)c1Cl + hydrogen chloride (Cl)", "reaction_enthalpy_ev": -1.029, "gibbs_energy_of_reaction_ev": -0.992}
{"reaction": "O=CCOC(=O)NCc1ccccc1 + hydroxylamine (NO) -> O=C(NCc1ccccc1)OCC=NO + water (O)", "reaction_enthalpy_ev": -0.552, "gibbs_energy_of_reaction_ev": -0.498}
{"reaction": "O=CCOC(=O)NCc1ccccc1 + methane (C) -> acetaldehyde (CC=O) + COC(=O)NCc1ccccc1", "reaction_enthalpy_ev": 0.126, "gibbs_energy_of_reaction_ev": -0.010}
{"reaction": "C=CCC(C=C)NC=C + hydrogen bromide (Br) -> C=CNC(C=C)CC(C)Br", "reaction_enthalpy_ev": -0.834, "gibbs_energy_of_reaction_ev": -0.359}
{"reaction": "C=CCC(C=C)NC=C + hydrogen chloride (Cl) -> C=CCC(CCCl)NC=C", "reaction_enthalpy_ev": -0.658, "gibbs_energy_of_reaction_ev": -0.195}
{"reaction": "CC(=O)c1cccc(C=CCS(C)(=O)=O)c1 + methylamine (CN) -> CN=C(C)c1cccc(C=CCS(C)(=O)=O)c1 + water (O)", "reaction_enthalpy_ev": -0.003, "gibbs_energy_of_reaction_ev": 0.053}
{"reaction": "CC(=O)c1cccc(C=CCS(C)(=O)=O)c1 + hydroxylamine (NO) -> CC(=NO)c1cccc(C=CCS(C)(=O)=O)c1 + water (O)", "reaction_enthalpy_ev": -0.439, "gibbs_energy_of_reaction_ev": -0.378}